# Reaction energies, computed (gas phase, 298.15 K, ±2 kJ/mol)

reaction	type	ΔH (kJ/mol)	Gibbs energy of reaction (kJ/mol)
CN=CCS + C -> C=NC + CCS	exchange of groups with methane	34	27
CN=CCS + ClCl -> CN=CC(S)Cl + Cl	chlorination of a saturated carbon	-109	-108
CN=CC[N+](=O)[O-] + C -> CC=NC + C[N+](=O)[O-]	exchange of groups with methane	4	-5
CN=CC[N+](=O)[O-] + ClCl -> CN=CC(Cl)[N+](=O)[O-] + Cl	chlorination of a saturated carbon	-100	-97
CN=CC[SiH3] + ClCl -> CN=CC([SiH3])Cl + Cl	chlorination of a saturated carbon	-109	-108
CN=CC[SiH3] + [H][H] -> CNCC[SiH3]	hydrogenation of the C=N bond	-76	-39